Heats of reaction, computed (gas phase, 298.15 K, from a machine-learned potential, ±2 kJ/mol):

reaction: type; ΔH (kJ/mol); Gibbs energy of reaction (kJ/mol); log10 K
ClCC1=NOCC1 + water (O) -> OCC1=NOCC1 + hydrogen chloride (Cl): exchange of chlorine for hydroxyl; 21.4; 23.4; -4.1
ClCC1=NOCC1 + hydrogen ([H][H]) -> ClCC1CCON1: hydrogenation of the C=N bond; -55.1; -16.8; 2.9
ClCC1=NOCC1 + chlorine (ClCl) -> ClCC1=NOC(Cl)C1 + hydrogen chloride (Cl): chlorination of a saturated carbon; -134.9; -131.9; 23.1
ClCC1=NOCC1 + methane (C) -> CC1=NOCC1 + chloromethane (CCl): exchange of groups with methane; 7.8; 2.8; -0.5
ClCC1=NOCC1 + chlorine (ClCl) -> ClCC1=NOCC1Cl + hydrogen chloride (Cl): chlorination of a saturated carbon; -118.9; -116.1; 20.3